Computed vibrations (isolated molecules, harmonic)

NC(=O)[C@@]12CCCCN(C(F)F)[C@H]1CCC[C@@H]2NO, C12H21F2N3O2:

Vibrational wavenumbers, cm⁻¹: 46, 63, 83, 89, 105, 128, 153, 161, 197, 218, 226, 242, 265, 285, 308, 316, 326, 344, 354, 366, 377, 412, 456, 504, 526, 538, 545, 568, 605, 627, 646, 677, 713, 734, 763, 787, 816, 850, 852, 887, 903, 924, 960, 967, 984, 994, 1017, 1021, 1031, 1070, 1080, 1090, 1103, 1114, 1136, 1144, 1149, 1169, 1179, 1187, 1207, 1226, 1242, 1268, 1291, 1300, 1310, 1337, 1339, 1348, 1356, 1368, 1378, 1386, 1390, 1391, 1396, 1400, 1412, 1421, 1424, 1433, 1457, 1487, 1492, 1493, 1500, 1512, 1514, 1516, 1519, 1607, 1748, 3005, 3023, 3034, 3037, 3041, 3044, 3052, 3058, 3060, 3076, 3080, 3088, 3098, 3104, 3111, 3117, 3170, 3508, 3515, 3677, 3835
Zero-point energy: 9.397 eV
Entropy at 298.15 K (vibrations below 60 cm^-1 counted as 60): 557.6 J/(mol K)
Rotational constants (GHz): 0.538, 0.308, 0.275

NC(=O)[C@@]12CCCCN[C@]1(OC(F)(F)c1ncco1)O2, C11H13F2N3O4:

Vibrational wavenumbers, cm⁻¹: 23, 51, 73, 76, 89, 103, 112, 161, 178, 195, 221, 244, 273, 300, 325, 350, 368, 380, 402, 436, 457, 467, 519, 529, 546, 571, 586, 608, 625, 643, 683, 686, 723, 758, 775, 792, 798, 836, 863, 877, 903, 926, 948, 976, 988, 1009, 1048, 1088, 1106, 1109, 1117, 1128, 1134, 1138, 1155, 1171, 1181, 1213, 1219, 1245, 1272, 1296, 1316, 1326, 1386, 1390, 1402, 1410, 1419, 1422, 1468, 1481, 1486, 1495, 1501, 1517, 1555, 1621, 1628, 1768, 3016, 3042, 3050, 3055, 3070, 3088, 3095, 3110, 3277, 3309, 3563, 3593, 3728
Zero-point energy: 6.860 eV
Entropy at 298.15 K (vibrations below 60 cm^-1 counted as 60): 557.4 J/(mol K)
Rotational constants (GHz): 0.528, 0.324, 0.231

NC(=O)[C@@]12CCOC[C@@H]1NCC[C@@H]1CON[C@@H]12, C11H19N3O3:

Vibrational wavenumbers, cm⁻¹: 53, 73, 91, 147, 161, 175, 192, 210, 241, 275, 310, 346, 353, 358, 392, 412, 436, 468, 491, 505, 537, 569, 585, 622, 637, 699, 719, 731, 756, 791, 847, 850, 865, 893, 921, 934, 951, 960, 981, 1007, 1011, 1037, 1052, 1073, 1091, 1096, 1110, 1110, 1138, 1149, 1162, 1187, 1206, 1215, 1226, 1246, 1255, 1266, 1292, 1303, 1324, 1334, 1335, 1354, 1355, 1368, 1376, 1385, 1388, 1393, 1398, 1408, 1421, 1455, 1490, 1494, 1503, 1505, 1516, 1526, 1531, 1637, 1750, 3020, 3023, 3024, 3025, 3033, 3036, 3060, 3063, 3068, 3073, 3077, 3088, 3103, 3109, 3129, 3417, 3538, 3569, 3690
Zero-point energy: 8.565 eV
Entropy at 298.15 K (vibrations below 60 cm^-1 counted as 60): 493.8 J/(mol K)
Rotational constants (GHz): 0.633, 0.521, 0.393

NC(=O)[C@@]12CCOC[C@@H]1NCC[C@H]1CON[C@@H]12, C11H19N3O3:

Vibrational wavenumbers, cm⁻¹: 60, 83, 92, 128, 144, 180, 204, 222, 265, 284, 312, 327, 343, 352, 402, 408, 427, 461, 494, 525, 547, 569, 616, 619, 645, 694, 721, 728, 757, 768, 828, 863, 874, 903, 916, 944, 954, 978, 987, 1006, 1028, 1043, 1062, 1066, 1094, 1104, 1122, 1127, 1150, 1161, 1167, 1173, 1186, 1225, 1235, 1251, 1256, 1280, 1288, 1306, 1324, 1333, 1342, 1356, 1361, 1370, 1379, 1386, 1389, 1397, 1410, 1418, 1428, 1456, 1476, 1486, 1493, 1507, 1510, 1512, 1519, 1631, 1744, 2973, 2979, 2990, 2998, 3010, 3027, 3035, 3068, 3070, 3088, 3091, 3110, 3115, 3122, 3134, 3432, 3530, 3562, 3674
Zero-point energy: 8.567 eV
Entropy at 298.15 K (vibrations below 60 cm^-1 counted as 60): 493.1 J/(mol K)
Rotational constants (GHz): 0.653, 0.475, 0.369